**Enthalpies of isomers (computed, gas phase, 298.15 K, ±0.3 kcal/mol)**

C11H12N2O3

isomer: enthalpy above the lowest of these (kcal/mol)
COC(=O)/C=N\C(=O)Cc1ccc(N)cc1: 0.0
COC(=O)/C=N/C(=O)Cc1ccc(N)cc1: 0.2

C9H14O2

C=C/C=C(/C(=O)OC)C(C)C: 0.0
C=C/C=C(\C(=O)OC)C(C)C: 0.7

C14H16F3NS3

C=Cc1ccnc(S[C@@H]2CCS[C@H](S)CC2)c1C(F)(F)F: 1.2
C=Cc1ccnc(S[C@@H]2CCS[C@@H](S)CC2)c1C(F)(F)F: 0.0

C14H18O

COC/C=C\[C@@H]1C[C@@H]1Cc1ccccc1: 2.1
COC/C=C/[C@@H]1C[C@H]1Cc1ccccc1: 0.0
COC/C=C/[C@@H]1C[C@@H]1Cc1ccccc1: 0.1
COC/C=C\[C@@H]1C[C@H]1Cc1ccccc1: 0.3